Enthalpies of homolysis, calculated (gas phase, 298.15 K, machine-learned potential, ±1.9 kJ/mol)

CONC(Cl)C(=O)O

bond	radicals formed	enthalpy of homolysis (kJ/mol)
O-H	CONC(Cl)C([O])=O + hydrogen atom, [H]	462
C-O	CONC(Cl)[C]=O + hydroxyl radical, [OH]	457
C-H	[CH2]ONC(Cl)C(=O)O + hydrogen atom, [H]	409
C-H	CON[C](Cl)C(=O)O + hydrogen atom, [H]	357
N-H	CO[N]C(Cl)C(=O)O + hydrogen atom, [H]	352
C-C	CON[CH]Cl + O=[C]O	352
C-Cl	CON[CH]C(=O)O + chlorine atom, [Cl]	279
C-N	CO[NH] + O=C(O)[CH]Cl	260
C-O	methyl radical, [CH3] + [O]NC(Cl)C(=O)O	241
N-O	methoxy radical, C[O] + [NH]C(Cl)C(=O)O	240

CCC#CCC

bond	radicals formed	enthalpy of homolysis (kJ/mol)
C-C	ethyl radical, [CH2]C + [C]#CCC	517
C-H	[CH2]CC#CCC + hydrogen atom, [H]	428
C-H	C[CH]C#CCC + hydrogen atom, [H]	369
C-C	methyl radical, [CH3] + [CH2]C#CCC	327

C1CC2COCC2CN1

bond	radicals formed	enthalpy of homolysis (kJ/mol)
C-H	[CH]1CNCC2COCC12 + hydrogen atom, [H]	417
C-H	C1CC2COC[C]2CN1 + hydrogen atom, [H]	410
C-H	C1C[C]2COCC2CN1 + hydrogen atom, [H]	404
N-H	C1CC2COCC2C[N]1 + hydrogen atom, [H]	399
C-H	[CH]1OCC2CCNCC12 + hydrogen atom, [H]	395
C-H	[CH]1OCC2CNCCC12 + hydrogen atom, [H]	390
C-H	[CH]1CC2COCC2CN1 + hydrogen atom, [H]	390
C-H	[CH]1NCCC2COCC12 + hydrogen atom, [H]	382

CCCC(=O)SCN

bond	radicals formed	enthalpy of homolysis (kJ/mol)
N-H	CCCC(=O)SC[NH] + hydrogen atom, [H]	428
C-H	[CH2]CCC(=O)SCN + hydrogen atom, [H]	427
C-H	C[CH]CC(=O)SCN + hydrogen atom, [H]	417
C-H	CC[CH]C(=O)SCN + hydrogen atom, [H]	386
C-H	CCCC(=O)S[CH]N + hydrogen atom, [H]	382
C-C	methyl radical, [CH3] + [CH2]CC(=O)SCN	377
C-C	ethyl radical, [CH2]C + [CH2]C(=O)SCN	352
C-C	[CH2]CC + NCS[C]=O	349
C-N	[CH2]SC(=O)CCC + amino radical, [NH2]	345
C-S	CCC[C]=O + NC[S]	322
C-S	CCCC(=O)[S] + [CH2]N	305

BrC1C=C1

bond	radicals formed	enthalpy of homolysis (kJ/mol)
C-H	BrC1[C]=C1 + hydrogen atom, [H]	462
C-H	Br[C]1C=C1 + hydrogen atom, [H]	415
C-Br	bromine atom, [Br] + [CH]1C=C1	310

CC#CC=CC=C=O

bond	radicals formed	enthalpy of homolysis (kJ/mol)
C-C	[C]#CC + [CH]=CC=C=O	590
C-C	methyl radical, [CH3] + [C]#CC=CC=C=O	492
C-C	[CH]=CC#CC + [CH]=C=O	465
C-H	CC#CC=[C]C=C=O + hydrogen atom, [H]	455
C-H	CC#C[C]=CC=C=O + hydrogen atom, [H]	433
C-H	CC#CC=C[C]=C=O + hydrogen atom, [H]	397
C-H	[CH2]C#CC=CC=C=O + hydrogen atom, [H]	360